Calculated enthalpies of isomers (gas phase, 298.15 K)

**C6H12O2Si (±0.4 kcal/mol)**

{"isomer": "COC(=O)[C@H]1CC[C@@H]1[SiH3]", "enthalpy_above_the_lowest_of_these_kcal_per_mol": 6.1}
{"isomer": "CC(=O)O[C@H]1CC[C@H]1[SiH3]", "enthalpy_above_the_lowest_of_these_kcal_per_mol": 0.0}

**C8H11NO (±0.2 kcal/mol)**

{"isomer": "C#CCC/C(=N\\O)C(=C)C", "enthalpy_above_the_lowest_of_these_kcal_per_mol": 0.0}
{"isomer": "C#CCC/C(=N/O)C(=C)C", "enthalpy_above_the_lowest_of_these_kcal_per_mol": 3.6}

**C11H17N4O5PSi (±0.3 kcal/mol)**

{"isomer": "CP(C)/C(=N\\O)c1c([N+](=O)[O-])cc([Si](C)(C)C)nc1[N+](=O)[O-]", "enthalpy_above_the_lowest_of_these_kcal_per_mol": 0.7}
{"isomer": "CP(C)/C(=N/O)c1c([N+](=O)[O-])cc([Si](C)(C)C)nc1[N+](=O)[O-]", "enthalpy_above_the_lowest_of_these_kcal_per_mol": 0.0}

**C9H18N2O (±0.2 kcal/mol)**

{"isomer": "C=C[C@H]1NNCCC[C@@H]1CCO", "enthalpy_above_the_lowest_of_these_kcal_per_mol": 0.0}
{"isomer": "C=C[C@H]1NNCCC[C@H]1CCO", "enthalpy_above_the_lowest_of_these_kcal_per_mol": 3.0}

**C5H12N2O3S2 (±0.2 kcal/mol)**

{"isomer": "C[C@]1(S(N)(=O)=O)O[C@H](N)CCS1", "enthalpy_above_the_lowest_of_these_kcal_per_mol": 0.0}
{"isomer": "C[C@]1(S(N)(=O)=O)O[C@@H](N)CCS1", "enthalpy_above_the_lowest_of_these_kcal_per_mol": 1.8}

**C7H12O2S (±0.2 kcal/mol)**

{"isomer": "CS[C@H]1CO[C@H](C(C)=O)C1", "enthalpy_above_the_lowest_of_these_kcal_per_mol": 2.0}
{"isomer": "CS[C@H]1CO[C@@H](C(C)=O)C1", "enthalpy_above_the_lowest_of_these_kcal_per_mol": 0.0}

**C12H9F (±0.6 kcal/mol)**

{"isomer": "Fc1ccccc1-c1ccccc1", "enthalpy_above_the_lowest_of_these_kcal_per_mol": 1.3}
{"isomer": "Fc1cccc(-c2ccccc2)c1", "enthalpy_above_the_lowest_of_these_kcal_per_mol": 0.0}
{"isomer": "C=Cc1cccc2ccc(F)cc12", "enthalpy_above_the_lowest_of_these_kcal_per_mol": 9.6}
{"isomer": "C=Cc1ccc2cccc(F)c2c1", "enthalpy_above_the_lowest_of_these_kcal_per_mol": 7.9}
{"isomer": "CC#CC=C=Cc1ccc(F)cc1", "enthalpy_above_the_lowest_of_these_kcal_per_mol": 75.1}
{"isomer": "C#C/C=C\\C=C\\c1ccc(F)cc1", "enthalpy_above_the_lowest_of_these_kcal_per_mol": 61.1}
{"isomer": "(4-fluorophenyl)benzene (Fc1ccc(-c2ccccc2)cc1)", "enthalpy_above_the_lowest_of_these_kcal_per_mol": 0.2}

**C5H9F3N2O2 (±0.5 kcal/mol)**

{"isomer": "O=C(NCCO)NCC(F)(F)F", "enthalpy_above_the_lowest_of_these_kcal_per_mol": 0.0}
{"isomer": "NCCOC(=O)NCC(F)(F)F", "enthalpy_above_the_lowest_of_these_kcal_per_mol": 1.3}
{"isomer": "COCNC(=O)[C@H](N)C(F)(F)F", "enthalpy_above_the_lowest_of_these_kcal_per_mol": 15.1}
{"isomer": "N[C@H](CO)C(=O)NCC(F)(F)F", "enthalpy_above_the_lowest_of_these_kcal_per_mol": 2.2}
{"isomer": "CO[C@H](N)C(=O)NCC(F)(F)F", "enthalpy_above_the_lowest_of_these_kcal_per_mol": 11.5}
{"isomer": "NCCNC(=O)OCC(F)(F)F", "enthalpy_above_the_lowest_of_these_kcal_per_mol": 2.1}
{"isomer": "N=C(CCN)OCOC(F)(F)F", "enthalpy_above_the_lowest_of_these_kcal_per_mol": 22.1}
{"isomer": "N[C@H](C(=O)NCCO)C(F)(F)F", "enthalpy_above_the_lowest_of_these_kcal_per_mol": 7.1}